Computed bond lengths and angles (gas phase, atoms numbered as in the SMILES, hydrogens last)

Cl/C=C\c1cccc(-c2cccs2)c1:

| bond | length (Å) |
| --- | --- |
| Cl1-C2 | 1.725 |
| C2=C3 | 1.336 |
| C3-C4 | 1.466 |
| C4:C5 | 1.400 |
| C5:C6 | 1.387 |
| C6:C7 | 1.389 |
| C7:C8 | 1.397 |
| C8-C9 | 1.466 |
| C9:C10 | 1.372 |
| C10:C11 | 1.419 |
| C11:C12 | 1.366 |
| C12:S13 | 1.710 |
| C8:C14 | 1.397 |
| C14:C4 | 1.395 |
| S13:C9 | 1.724 |

| angle | value (degrees) |
| --- | --- |
| Cl1-C2-C3 | 126.2 |
| C2-C3-C4 | 130.7 |
| C3-C4-C5 | 117.8 |
| C3-C4-C14 | 123.4 |
| C5-C4-C14 | 118.8 |
| C4-C5-C6 | 120.5 |
| C5-C6-C7 | 120.2 |
| C6-C7-C8 | 120.2 |
| C7-C8-C9 | 121.4 |
| C7-C8-C14 | 119.1 |
| C9-C8-C14 | 119.6 |
| C8-C9-C10 | 128.1 |
| C8-C9-S13 | 121.4 |
| C10-C9-S13 | 110.5 |

O=C(O)CC(=O)[C@H](O)c1cccs1:

| bond | length (Å) |
| --- | --- |
| O1=C2 | 1.203 |
| C2-O3 | 1.344 |
| C2-C4 | 1.505 |
| C4-C5 | 1.510 |
| C5=O6 | 1.210 |
| C5-C7 | 1.531 |
| C7-O8 | 1.402 |
| C7-C9 | 1.496 |
| C9:C10 | 1.367 |
| C10:C11 | 1.423 |
| C11:C12 | 1.365 |
| C12:S13 | 1.713 |
| S13:C9 | 1.719 |

| angle | value (degrees) |
| --- | --- |
| O1-C2-O3 | 123.1 |
| O1-C2-C4 | 126.3 |
| O3-C2-C4 | 110.6 |
| C2-C4-C5 | 114.6 |
| C4-C5-O6 | 121.0 |
| C4-C5-C7 | 119.7 |
| O6-C5-C7 | 119.3 |
| C5-C7-O8 | 109.2 |
| C5-C7-C9 | 111.2 |
| O8-C7-C9 | 111.3 |
| C7-C9-C10 | 127.7 |
| C7-C9-S13 | 120.8 |
| C10-C9-S13 | 111.4 |
| C9-C10-C11 | 112.6 |

CC(C)c1ccc2ccc(N(C)C)cc2n1:

| bond | length (Å) |
| --- | --- |
| C1-C2 | 1.526 |
| C2-C3 | 1.526 |
| C2-C4 | 1.511 |
| C4:C5 | 1.415 |
| C5:C6 | 1.371 |
| C6:C7 | 1.408 |
| C7:C8 | 1.417 |
| C8:C9 | 1.365 |
| C9:C10 | 1.427 |
| C10-N11 | 1.401 |
| N11-C12 | 1.455 |
| N11-C13 | 1.447 |
| C10:C14 | 1.380 |
| C14:C15 | 1.416 |
| C15:N16 | 1.361 |
| N16:C4 | 1.318 |
| C15:C7 | 1.414 |

| angle | value (degrees) |
| --- | --- |
| C1-C2-C3 | 110.8 |
| C1-C2-C4 | 110.4 |
| C3-C2-C4 | 110.4 |
| C2-C4-C5 | 120.4 |
| C2-C4-N16 | 116.7 |
| C5-C4-N16 | 122.8 |
| C4-C5-C6 | 119.3 |
| C5-C6-C7 | 119.1 |
| C6-C7-C8 | 123.7 |
| C6-C7-C15 | 117.8 |
| C8-C7-C15 | 118.5 |
| C7-C8-C9 | 121.0 |
| C8-C9-C10 | 121.1 |
| C9-C10-N11 | 118.7 |

CC(=O)N[C@H](CF)C(=O)O:

| bond | length (Å) |
| --- | --- |
| C1-C2 | 1.501 |
| C2=O3 | 1.230 |
| C2-N4 | 1.348 |
| N4-C5 | 1.452 |
| C5-C6 | 1.512 |
| C6-F7 | 1.389 |
| C5-C8 | 1.537 |
| C8=O9 | 1.199 |
| C8-O10 | 1.332 |

| angle | value (degrees) |
| --- | --- |
| C1-C2-O3 | 121.9 |
| C1-C2-N4 | 116.9 |
| O3-C2-N4 | 121.3 |
| C2-N4-C5 | 122.5 |
| N4-C5-C6 | 108.6 |
| N4-C5-C8 | 113.0 |
| C6-C5-C8 | 111.9 |
| C5-C6-F7 | 109.1 |
| C5-C8-O9 | 122.7 |
| C5-C8-O10 | 114.6 |
| O9-C8-O10 | 122.6 |

C=C(/C=C/N)C(=O)OC:

| bond | length (Å) |
| --- | --- |
| C1=C2 | 1.346 |
| C2-C3 | 1.455 |
| C3=C4 | 1.345 |
| C4-N5 | 1.384 |
| C2-C6 | 1.493 |
| C6=O7 | 1.208 |
| C6-O8 | 1.344 |
| O8-C9 | 1.430 |

| angle | value (degrees) |
| --- | --- |
| C1-C2-C3 | 121.1 |
| C1-C2-C6 | 118.8 |
| C3-C2-C6 | 120.1 |
| C2-C3-C4 | 127.4 |
| C3-C4-N5 | 123.9 |
| C2-C6-O7 | 125.2 |
| C2-C6-O8 | 112.6 |
| O7-C6-O8 | 122.2 |
| C6-O8-C9 | 114.2 |

C=C(/C=C\N)C(=O)OC:

| bond | length (Å) |
| --- | --- |
| C1=C2 | 1.348 |
| C2-C3 | 1.459 |
| C3=C4 | 1.352 |
| C4-N5 | 1.373 |
| C2-C6 | 1.491 |
| C6=O7 | 1.212 |
| C6-O8 | 1.339 |
| O8-C9 | 1.431 |

| angle | value (degrees) |
| --- | --- |
| C1-C2-C3 | 120.3 |
| C1-C2-C6 | 117.4 |
| C3-C2-C6 | 122.3 |
| C2-C3-C4 | 132.7 |
| C3-C4-N5 | 130.4 |
| C2-C6-O7 | 125.2 |
| C2-C6-O8 | 112.9 |
| O7-C6-O8 | 121.9 |
| C6-O8-C9 | 114.4 |